# Conformers, calculated (isolated molecules, atoms numbered as in the SMILES, hydrogens last, ±0.4 kJ/mol)

## C[C@@H](NCl)C(=O)O

conformer: shape | energy above the lowest (kJ/mol)
1: C1-C2-N3-Cl4 -173°; C1-C2-C5-O6 -88°; C2-C5-O7-H13 -177° | 0.00
2: C1-C2-N3-Cl4 -82°; C1-C2-C5-O6 -139°; C2-C5-O7-H13 177° | 5.27
3: C1-C2-N3-Cl4 62°; C1-C2-C5-O6 -154°; C2-C5-O7-H13 177° | 5.47
4: C1-C2-N3-Cl4 69°; C1-C2-C5-O6 10°; C2-C5-O7-H13 180° | 5.57
5: C1-C2-N3-Cl4 -73°; C1-C2-C5-O6 17°; C2-C5-O7-H13 -179° | 8.68

## c1ncc2c(n1)C[C@@H](C[C@@H]1CCC[C@@H]3CNC[C@H]31)N2

1: C7-C8-C9-C10 176°; C8-C9-C10-C11 178° | 0.00
2: C7-C8-C9-C10 174°; C8-C9-C10-C11 176° | 2.19
3: C7-C8-C9-C10 -66°; C8-C9-C10-C11 -74° | 3.83
4: C7-C8-C9-C10 46°; C8-C9-C10-C11 -178° | 11.53